# Computed bond dissociation enthalpies (gas phase, 298.15 K, ±0.5 kcal/mol)

## C=CC(OC(C)=O)Oc1ccccc1

bond	radicals formed	bond dissociation enthalpy (kcal/mol)
C-O	C=C[CH]OC(C)=O + [O]c1ccccc1	54.9
C-O	C=C[CH]Oc1ccccc1 + CC([O])=O	75.4
C-H	C=C[C](OC(C)=O)Oc1ccccc1 + [H]	87.2
C-C	C=CC(O[C]=O)Oc1ccccc1 + [CH3]	94.4
C-O	C=CC([O])Oc1ccccc1 + C[C]=O	98.6
C-H	[CH2]C(=O)OC(C=C)Oc1ccccc1 + [H]	98.7
C-C	[CH]=C + CC(=O)O[CH]Oc1ccccc1	101.0
C-O	C=CC([O])OC(C)=O + [c]1ccccc1	101.2
C-H	C=[C]C(OC(C)=O)Oc1ccccc1 + [H]	111.8
C-H	[CH]=CC(OC(C)=O)Oc1ccccc1 + [H]	112.1
C-H	C=CC(OC(C)=O)Oc1c[c]ccc1 + [H]	112.7
C-H	C=CC(OC(C)=O)Oc1[c]cccc1 + [H]	112.9
C-H	C=CC(OC(C)=O)Oc1cc[c]cc1 + [H]	113.7

## C=CC(OC(C)=O)SC

bond	radicals formed	bond dissociation enthalpy (kcal/mol)
C-S	C=C[CH]OC(C)=O + C[S]	56.7
C-O	C=C[CH]SC + CC([O])=O	69.8
C-S	C=CC([S])OC(C)=O + [CH3]	73.6
C-H	C=C[C](OC(C)=O)SC + [H]	83.4
C-C	C=CC(O[C]=O)SC + [CH3]	93.8
C-O	C=CC([O])SC + C[C]=O	94.4
C-H	[CH2]SC(C=C)OC(C)=O + [H]	94.6
C-C	[CH]=C + CS[CH]OC(C)=O	95.5
C-H	[CH2]C(=O)OC(C=C)SC + [H]	98.0
C-H	C=[C]C(OC(C)=O)SC + [H]	109.8
C-H	[CH]=CC(OC(C)=O)SC + [H]	112.1

## C=CC(OC(C)=O)[N+](=O)[O-]

bond	radicals formed	bond dissociation enthalpy (kcal/mol)
C-N	C=C[CH]OC(C)=O + O=[N+][O-]	44.2
C-O	C=C[CH][N+](=O)[O-] + CC([O])=O	72.5
C-H	C=C[C](OC(C)=O)[N+](=O)[O-] + [H]	85.7
C-C	C=CC(O[C]=O)[N+](=O)[O-] + [CH3]	98.0
C-H	[CH2]C(=O)OC(C=C)[N+](=O)[O-] + [H]	98.9
C-O	C=CC([O])[N+](=O)[O-] + C[C]=O	100.2
C-C	[CH]=C + CC(=O)O[CH][N+](=O)[O-]	100.9
C-H	C=[C]C(OC(C)=O)[N+](=O)[O-] + [H]	112.2
C-H	[CH]=CC(OC(C)=O)[N+](=O)[O-] + [H]	112.7

## C=CC(OC(C)=O)[Si](C)(C)C

bond	radicals formed	bond dissociation enthalpy (kcal/mol)
C-O	C=C[CH][Si](C)(C)C + CC([O])=O	71.1
C-Si	C=C[CH]OC(C)=O + C[Si](C)C	72.2
C-H	C=C[C](OC(C)=O)[Si](C)(C)C + [H]	81.6
C-O	C=CC([O])[Si](C)(C)C + C[C]=O	88.0
C-Si	C=CC(OC(C)=O)[Si](C)C + [CH3]	93.0
C-C	C=CC(O[C]=O)[Si](C)(C)C + [CH3]	93.5
C-C	[CH]=C + CC(=O)O[CH][Si](C)(C)C	94.9
C-H	[CH2]C(=O)OC(C=C)[Si](C)(C)C + [H]	98.8
C-H	[CH2][Si](C)(C)C(C=C)OC(C)=O + [H]	101.1
C-H	C=[C]C(OC(C)=O)[Si](C)(C)C + [H]	108.3
C-H	[CH]=CC(OC(C)=O)[Si](C)(C)C + [H]	111.8